Calculated conformers (gas phase, atoms numbered as in the SMILES, hydrogens last, machine-learned potential, ±0.1 kcal/mol)

**O=C(N[C@H]1CC[C@@H]2NCN[C@@H]2C1)c1cnccn1**

| conformer | shape | relative energy (kcal/mol) |
| --- | --- | --- |
| 1 | O1-C2-N3-C4 2°; C2-N3-C4-C5 82°; O1-C2-C13-C14 2°; N3 on C4 equatorial; N8 on C7 equatorial; N10 on C11 axial | 0.00 |
| 2 | O1-C2-N3-C4 1°; C2-N3-C4-C5 82°; O1-C2-C13-C14 1°; N3 on C4 equatorial; N8 on C7 equatorial; N10 on C11 axial | 0.97 |
| 3 | O1-C2-N3-C4 -3°; C2-N3-C4-C5 153°; O1-C2-C13-C14 -2° | 2.29 |
| 4 | O1-C2-N3-C4 -1°; C2-N3-C4-C5 -61°; O1-C2-C13-C14 -1°; N3 on C4 equatorial; N8 on C7 equatorial; N10 on C11 axial | 2.70 |
| 5 | O1-C2-N3-C4 1°; C2-N3-C4-C5 155°; O1-C2-C13-C14 -1° | 3.05 |

**O=C(N[C@H]1CC[C@H]2O[C@H]2O1)[C@@]12CC[C@H]1[C@@H](O[C@@H](Cl)/C=N/O)CCN2**

| conformer | shape | relative energy (kcal/mol) |
| --- | --- | --- |
| 1 | O1-C2-N3-C4 -20°; C2-N3-C4-C5 149°; O1-C2-C11-C12 -37°; C14-C15-O16-C17 175°; C15-O16-C17-Cl18 66°; hydrogen bond N3-H···N24 2.06 Å | 0.00 |
| 2 | O1-C2-N3-C4 -13°; C2-N3-C4-C5 142°; O1-C2-C11-C12 -37°; C14-C15-O16-C17 -164°; C15-O16-C17-Cl18 80°; hydrogen bond N3-H···O8 2.26 Å | 0.96 |
| 3 | O1-C2-N3-C4 -8°; C2-N3-C4-C5 133°; O1-C2-C11-C12 101°; C14-C15-O16-C17 -163°; C15-O16-C17-Cl18 80°; hydrogen bond N3-H···O16 2.27 Å | 1.04 |
| 4 | O1-C2-N3-C4 5°; C2-N3-C4-C5 82°; O1-C2-C11-C12 154°; C14-C15-O16-C17 -114°; C15-O16-C17-Cl18 73° | 2.56 |
| 5 | O1-C2-N3-C4 -14°; C2-N3-C4-C5 143°; O1-C2-C11-C12 -46°; C14-C15-O16-C17 -76°; C15-O16-C17-Cl18 157°; hydrogen bond N3-H···N24 2.06 Å | 4.07 |

**O=C(N[C@H]1CC[C@H]2OCC[C@H](Cc3ccsn3)[C@H]2C1)c1ccc[nH]1**

| conformer | shape | relative energy (kcal/mol) |
| --- | --- | --- |
| 1 | O1-C2-N3-C4 -3°; C2-N3-C4-C5 -63°; C10-C11-C12-C13 173°; C11-C12-C13-C14 -74°; O1-C2-C20-C21 -179°; N3 on C4 equatorial; O8 on C7 axial; C11 on C18 equatorial; C6 on C7 equatorial; C12 on C11 axial; C19 on C18 axial | 0.00 |
| 2 | O1-C2-N3-C4 6°; C2-N3-C4-C5 81°; C10-C11-C12-C13 -70°; C11-C12-C13-C14 -94°; O1-C2-C20-C21 179°; N3 on C4 equatorial; O8 on C7 axial; C11 on C18 equatorial; C6 on C7 equatorial; C12 on C11 axial; C19 on C18 axial | 0.44 |
| 3 | O1-C2-N3-C4 -4°; C2-N3-C4-C5 158°; C10-C11-C12-C13 63°; C11-C12-C13-C14 -113°; O1-C2-C20-C21 -179° | 2.65 |
| 4 | O1-C2-N3-C4 4°; C2-N3-C4-C5 83°; C10-C11-C12-C13 66°; C11-C12-C13-C14 -159°; O1-C2-C20-C21 180° | 2.93 |
| 5 | O1-C2-N3-C4 7°; C2-N3-C4-C5 85°; C10-C11-C12-C13 -61°; C11-C12-C13-C14 -95°; O1-C2-C20-C21 180° | 3.21 |

**O=C(N[C@H]1CC[C@H]2OCC[C@H]2C1)N[C@@H]1CC[C@H]2[C@H](S)CC[C@@H]2S1**

| conformer | shape | relative energy (kcal/mol) |
| --- | --- | --- |
| 1 | O1-C2-N3-C4 8°; C2-N3-C4-C5 159°; O1-C2-N13-C14 174°; C2-N13-C14-C15 -161°; C17-C18-S19-H46 -64°; N3 on C4 equatorial; O8 on C7 axial; C10 on C11 equatorial; N13 on C14 equatorial; C18 on C17 equatorial; C21 on C22 equatorial | 0.00 |
| 2 | O1-C2-N3-C4 -13°; C2-N3-C4-C5 164°; O1-C2-N13-C14 -10°; C2-N13-C14-C15 -89°; C17-C18-S19-H46 -63°; N3 on C4 equatorial; O8 on C7 axial; C10 on C11 equatorial; N13 on C14 equatorial; C18 on C17 equatorial; C21 on C22 equatorial | 0.65 |
| 3 | O1-C2-N3-C4 14°; C2-N3-C4-C5 79°; O1-C2-N13-C14 11°; C2-N13-C14-C15 -90°; C17-C18-S19-H46 70°; N3 on C4 equatorial; O8 on C7 axial; C10 on C11 equatorial; N13 on C14 equatorial; C18 on C17 equatorial; C21 on C22 equatorial | 1.92 |
| 4 | O1-C2-N3-C4 -157°; C2-N3-C4-C5 62°; O1-C2-N13-C14 -5°; C2-N13-C14-C15 -97°; C17-C18-S19-H46 174°; N3 on C4 equatorial; O8 on C7 axial; C10 on C11 equatorial; N13 on C14 equatorial; C18 on C17 equatorial; C21 on C22 equatorial | 2.66 |
| 5 | O1-C2-N3-C4 9°; C2-N3-C4-C5 158°; O1-C2-N13-C14 152°; C2-N13-C14-C15 -75°; C17-C18-S19-H46 71°; N3 on C4 equatorial; O8 on C7 axial; C10 on C11 equatorial; N13 on C14 equatorial; C18 on C17 equatorial; C21 on C22 equatorial | 3.35 |

**O=C(N[C@H]1CC[C@H]2OCC[C@@H]2C1)N[C@@H]1CC[C@@H]2[C@@H](CC[C@H]2S)S1**

| conformer | shape | relative energy (kcal/mol) |
| --- | --- | --- |
| 1 | O1-C2-N3-C4 8°; C2-N3-C4-C5 157°; O1-C2-N13-C14 153°; C2-N13-C14-C15 -157°; C20-C21-S22-H51 -174° | 0.00 |
| 2 | O1-C2-N3-C4 12°; C2-N3-C4-C5 76°; O1-C2-N13-C14 13°; C2-N13-C14-C15 -82°; C20-C21-S22-H51 -177° | 0.24 |
| 3 | O1-C2-N3-C4 -5°; C2-N3-C4-C5 105°; O1-C2-N13-C14 -10°; C2-N13-C14-C15 -77°; C20-C21-S22-H51 -55°; N3 on C4 axial; O8 on C7 equatorial; C10 on C11 equatorial; N13 on C14 equatorial; C21 on C17 equatorial; C19 on C18 axial | 0.79 |
| 4 | O1-C2-N3-C4 161°; C2-N3-C4-C5 172°; O1-C2-N13-C14 12°; C2-N13-C14-C15 -80°; C20-C21-S22-H51 58° | 1.27 |
| 5 | O1-C2-N3-C4 170°; C2-N3-C4-C5 166°; O1-C2-N13-C14 18°; C2-N13-C14-C15 -159°; C20-C21-S22-H51 -66° | 1.62 |

**O=C(N[C@H]1CC[C@H]2OCc3nnccc3[C@H]2C1)C1CC1**

| conformer | shape | relative energy (kcal/mol) |
| --- | --- | --- |
| 1 | O1-C2-N3-C4 -3°; C2-N3-C4-C5 160°; O1-C2-C18-C19 34°; N3 on C4 equatorial; O8 on C7 axial; C15 on C16 equatorial | 0.00 |
| 2 | O1-C2-N3-C4 5°; C2-N3-C4-C5 82°; O1-C2-C18-C19 33°; N3 on C4 equatorial; O8 on C7 axial; C15 on C16 equatorial | 0.61 |
| 3 | O1-C2-N3-C4 -6°; C2-N3-C4-C5 161°; O1-C2-C18-C19 -152°; N3 on C4 equatorial; O8 on C7 axial; C15 on C16 equatorial | 3.15 |
| 4 | O1-C2-N3-C4 167°; C2-N3-C4-C5 169°; O1-C2-C18-C19 27°; N3 on C4 equatorial; O8 on C7 axial; C15 on C16 equatorial | 3.93 |
| 5 | O1-C2-N3-C4 6°; C2-N3-C4-C5 104°; O1-C2-C18-C19 -141°; N3 on C4 equatorial; O8 on C7 axial; C15 on C16 equatorial | 3.95 |